Tautomers (calculated, isolated molecules, 298.15 K, from a machine-learned potential, ±0.6 kcal/mol):

tautomer A	tautomer B	ΔH (A to B) (kcal/mol)	ΔG (A to B) (kcal/mol)	B at equilibrium (%)
CC(C)(C)C1CCC(C=O)CC1	CC(C)(C)C1CCC(=CO)CC1	7.8	8.1	<1
O=C1CC(c2ccncc2)C(=O)N1	OC1=NC(O)=C(c2ccncc2)C1	24.7	24.9	<1
O=C1CC(c2ccncc2)C(=O)N1	O=C1CC(c2ccncc2)C(O)=N1	15.6	15.7	<1
O=C1CC(c2ccncc2)C(=O)N1	Oc1cc(-c2ccncc2)c(O)[nH]1	30.5	29.7	<1
O=C1CC(c2ccncc2)C(=O)N1	O=C1CC(c2ccncc2)=C(O)N1	17.6	17.4	<1
N#CCC(=O)OP(=O)(O)O	N#CC=C(O)OP(=O)(O)O	14.1	14.0	<1